## Calculated electron affinities of radicals (isolated molecules, 298.15 K, ±2 kJ/mol)

radical	anion	electron affinity (kJ/mol)
[O]Cc1ccncc1C1CC1	[O-]Cc1ccncc1C1CC1	229.7
[O]Cc1ccncc1C(F)(F)F	[O-]Cc1ccncc1C(F)(F)F	254.2
O=[N+]([O-])c1ccncc1[S]	O=[N+]([O-])c1ccncc1[S-]	309.7
O=[N+]([O-])c1cnccc1[S]	O=[N+]([O-])c1cnccc1[S-]	314.2